## Conformers of CCc1cc([N+](=O)[O-])ccc1Nc1ccccc1P(C)C, calculated (isolated molecules, atoms numbered as in the SMILES, hydrogens last, ±0.1 kcal/mol)

| conformer | shape | energy above the lowest (kcal/mol) |
| --- | --- | --- |
| 1 | C1-C2-C3-C4 -97°; C4-C5-N6-O7 -179°; C10-C11-N12-C13 -3°; C11-N12-C13-C14 -58°; C17-C18-P19-C20 105° | 0.00 |
| 2 | C1-C2-C3-C4 2°; C4-C5-N6-O7 -179°; C10-C11-N12-C13 3°; C11-N12-C13-C14 -61°; C17-C18-P19-C20 1° | 0.28 |
| 3 | C1-C2-C3-C4 96°; C4-C5-N6-O7 -1°; C10-C11-N12-C13 12°; C11-N12-C13-C14 39°; C17-C18-P19-C20 43° | 1.11 |
| 4 | C1-C2-C3-C4 -103°; C4-C5-N6-O7 -1°; C10-C11-N12-C13 12°; C11-N12-C13-C14 37°; C17-C18-P19-C20 40° | 1.36 |